Computed bond dissociation enthalpies (gas phase, 298.15 K, some bonds left out, machine-learned potential, ±1.9 kJ/mol):

O=CC1CN(O)CCO1

bond	radicals formed	bond dissociation enthalpy (kJ/mol)
C-C	[CH]=O + ON1C[CH]OCC1	335
N-O	O=CC1C[N]CCO1 + [OH]	264
C-H	O=[C]C1CN(O)CCO1 + [H]	377
C-H	O=CC1[CH]N(O)CCO1 + [H]	403
O-H	[O]N1CCOC(C=O)C1 + [H]	319
C-H	O=CC1CN(O)[CH]CO1 + [H]	403
C-H	O=CC1CN(O)C[CH]O1 + [H]	406

CCCNCC=O

bond	radicals formed	bond dissociation enthalpy (kJ/mol)
C-C	[CH3] + [CH2]CNCC=O	375
C-C	[CH2]C + [CH2]NCC=O	339
C-N	[CH2]CC + [NH]CC=O	347
C-N	CCC[NH] + [CH2]C=O	315
C-C	[CH2]NCCC + [CH]=O	317
C-H	[CH2]CCNCC=O + [H]	422
C-H	C[CH]CNCC=O + [H]	414
C-H	CC[CH]NCC=O + [H]	384
N-H	CCC[N]CC=O + [H]	397
C-H	CCCN[CH]C=O + [H]	305
C-H	CCCNC[C]=O + [H]	370